## Computed bonds broken and formed (gas phase, 298.15 K, bond dissociation enthalpies in kJ/mol, ±2 kJ/mol)

CC(CN)CC1CC1 + hydrogen chloride, Cl -> CC(Cl)CN + methylcyclopropane, CC1CC1: ΔH 12.5 kJ/mol
  broken: C-C in CC(CN)CC1CC1 356.9, Cl-H in hydrogen chloride, Cl 431.1
  formed: C-Cl in CC(Cl)CN 363.3, C-H in methylcyclopropane, CC1CC1 412.2

O=P(O)(O)OC=COC(F)(F)F + water, O -> O=P(O)(O)OC(O)=COC(F)(F)F + hydrogen, [H][H]: ΔH 56.3 kJ/mol
  broken: C-H in O=P(O)(O)OC=COC(F)(F)F 477.1, O-H in water, O 496.4
  formed: C-O in O=P(O)(O)OC(O)=COC(F)(F)F 481.8, H-H in hydrogen, [H][H] 435.4

Cc1nc(C=NO)co1 + hydrogen sulfide, S -> methanethiol, CS + ON=Cc1cocn1: ΔH 48.2 kJ/mol
  broken: C-C in Cc1nc(C=NO)co1 478.3, S-H in hydrogen sulfide, S 380.5
  formed: C-S in methanethiol, CS 311.1, C-H in ON=Cc1cocn1 499.5